Enthalpies of homolysis of CC(C)(C)C(=O)CCC(=O)[N+](=O)[O-], calculated (gas phase, 298.15 K, some bonds left out, from a machine-learned potential, ±0.6 kcal/mol):

{"bond": "C-H", "radicals_formed": "[CH2]C(C)(C)C(=O)CCC(=O)[N+](=O)[O-] + [H]", "enthalpy_of_homolysis_kcal_per_mol": 101.7}
{"bond": "C-H", "radicals_formed": "CC(C)(C)C(=O)C[CH]C(=O)[N+](=O)[O-] + [H]", "enthalpy_of_homolysis_kcal_per_mol": 93.4}
{"bond": "C-H", "radicals_formed": "CC(C)(C)C(=O)[CH]CC(=O)[N+](=O)[O-] + [H]", "enthalpy_of_homolysis_kcal_per_mol": 92.9}
{"bond": "C-C", "radicals_formed": "CC(C)(C)[C]=O + [CH2]CC(=O)[N+](=O)[O-]", "enthalpy_of_homolysis_kcal_per_mol": 84.2}
{"bond": "C-C", "radicals_formed": "C[C](C)C + O=[C]CCC(=O)[N+](=O)[O-]", "enthalpy_of_homolysis_kcal_per_mol": 82.8}
{"bond": "C-C", "radicals_formed": "[CH2]C(=O)C(C)(C)C + [CH2]C(=O)[N+](=O)[O-]", "enthalpy_of_homolysis_kcal_per_mol": 80.2}
{"bond": "C-C", "radicals_formed": "[CH3] + C[C](C)C(=O)CCC(=O)[N+](=O)[O-]", "enthalpy_of_homolysis_kcal_per_mol": 78.1}
{"bond": "C-N", "radicals_formed": "CC(C)(C)C(=O)CC[C]=O + O=[N+][O-]", "enthalpy_of_homolysis_kcal_per_mol": 52.1}